Calculated proton affinities of COCC(N)CC=O (gas phase, 298.15 K, ±0.02 eV)

ion formed	atom	proton affinity (eV)
COCC([NH3+])CC=O	N	9.892